## Reaction enthalpies from bond strengths, computed (isolated molecules, 298.15 K, bond dissociation enthalpies in kJ/mol, ±2 kJ/mol)

CCC=NCOC + hydrogen peroxide (OO) → methanol (CO) + COCN=CCO
Broken: C-C in CCC=NCOC 330.4, O-O in hydrogen peroxide (OO) 209.5
Formed: C-O in methanol (CO) 384.1, C-O in COCN=CCO 357.4
ΔH = 539.9 - 741.5 = -201.6 kJ/mol